Calculated bond strengths of C#CCNCC#N (isolated molecules, 298.15 K, from a machine-learned potential, ±1.8 kJ/mol)

bond  radicals formed                     bond dissociation enthalpy (kJ/mol)
C-H   [C]#CCNCC#N + [H] (hydrogen atom)   557
C-C   [C]#C + [CH2]NCC#N                  491
C-C   C#CCN[CH2] + [C]#N                  469
N-H   C#CC[N]CC#N + [H] (hydrogen atom)   411
C-H   C#CCN[CH]C#N + [H] (hydrogen atom)  350
C-H   C#C[CH]NCC#N + [H] (hydrogen atom)  345
C-N   C#CC[NH] + [CH2]C#N                 315
C-N   C#C[CH2] + N#CC[NH]                 304